Computed geometry and vibrations (isolated molecules, Å, at the energy minimum)

**Cc1ccccc1C(=O)N[C@H]1CC[C@@H]2S[C@H]12, C13H15NOS**

31
Cc1ccccc1C(=O)N[C@H]1CC[C@@H]2S[C@H]12
C -2.44 -2.07 -0.56
C -1.67 0.32 -0.13
H 4.28 1.30 -0.29
C 2.39 -1.27 0.94
H -4.41 1.68 -2.50
C 3.37 -0.76 -0.12
C 2.80 1.06 1.38
H 2.93 -1.78 1.74
H 1.64 -1.95 0.55
H -1.14 2.38 0.17
H 0.76 1.02 -0.11
C -1.80 1.70 -0.35
C 3.80 0.60 0.38
H 4.20 -1.44 -0.29
H 1.37 -0.14 2.52
C -0.62 -0.18 0.80
H -4.17 -0.75 -2.13
S 4.41 0.65 2.09
C -2.78 2.19 -1.19
H -2.80 -2.34 0.43
O -0.82 -1.06 1.62
C 1.73 0.00 1.50
H 2.86 -0.62 -1.08
C -3.50 -0.06 -1.62
H -1.41 -2.42 -0.63
N 0.60 0.44 0.70
H -2.88 3.26 -1.34
H 2.52 2.10 1.45
C -3.64 1.31 -1.84
H -3.04 -2.58 -1.31
C -2.53 -0.58 -0.77

Frequencies (harmonic, cm-1): 24, 38, 55, 70, 120, 147, 183, 198, 206, 243, 278, 308, 342, 386, 410, 432, 458, 478, 549, 572, 599, 655, 675, 713, 741, 751, 758, 790, 809, 835, 870, 889, 914, 940, 966, 968, 995, 1003, 1009, 1015, 1034, 1063, 1069, 1082, 1102, 1121, 1144, 1169, 1178, 1200, 1205, 1230, 1263, 1297, 1301, 1310, 1315, 1323, 1350, 1362, 1389, 1423, 1471, 1485, 1489, 1498, 1498, 1516, 1540, 1625, 1649, 1731, 3034, 3051, 3090, 3111, 3118, 3124, 3133, 3142, 3172, 3175, 3180, 3186, 3194, 3208, 3631
Zero-point energy: 672 kJ/mol
Entropy at 298.15 K (vibrations below 60 cm^-1 counted as 60): 507.6 J/(mol K)
Rotational constants (GHz): 1.186, 0.227, 0.210

**C#Cc1c(NC(=O)N2CSc3scnc32)ncc2cc[nH]c12, C14H9N5OS2**

31
C#Cc1c(NC(=O)N2CSc3scnc32)ncc2cc[nH]c12
C 1.69 1.95 -2.35
S 3.05 1.71 -4.44
C -0.51 -1.06 1.11
C 2.61 3.05 -0.51
H -0.33 0.75 -1.61
N 0.77 1.50 -3.24
H 2.42 4.11 -0.66
N -1.46 -2.63 2.81
C 0.82 1.44 -0.07
N 1.50 2.25 -0.99
S 4.09 2.62 -1.55
H -2.89 -3.79 3.89
C 1.37 1.32 -4.39
C 1.98 -1.56 1.79
C -3.63 -2.53 2.23
C -2.73 -3.09 3.09
C -0.94 -0.23 0.07
C -2.87 -1.67 1.36
H -0.61 -2.88 3.29
N -0.04 0.55 -0.67
O 0.99 1.56 1.12
H 0.86 0.97 -5.28
C 0.85 -1.28 1.46
C 2.97 2.13 -2.79
H 2.80 2.83 0.53
C -1.53 -1.76 1.76
H -4.16 -0.76 -0.13
H -4.69 -2.71 2.21
C -3.15 -0.85 0.26
N -2.21 -0.14 -0.35
H 2.99 -1.76 2.06

Frequencies (harmonic, cm-1): 16, 29, 46, 62, 89, 110, 125, 128, 172, 176, 203, 233, 269, 314, 320, 328, 338, 393, 422, 429, 478, 482, 502, 511, 530, 570, 581, 603, 617, 625, 635, 650, 667, 668, 688, 692, 710, 738, 751, 771, 779, 801, 836, 863, 874, 903, 931, 945, 974, 1005, 1072, 1087, 1100, 1126, 1132, 1157, 1222, 1224, 1270, 1285, 1310, 1324, 1332, 1353, 1366, 1407, 1429, 1449, 1483, 1497, 1505, 1545, 1551, 1564, 1632, 1659, 1770, 2162, 3072, 3171, 3174, 3243, 3257, 3275, 3460, 3527, 3672
Zero-point energy: 565 kJ/mol
Entropy at 298.15 K (vibrations below 60 cm^-1 counted as 60): 577.4 J/(mol K)
Rotational constants (GHz): 0.611, 0.126, 0.115

**CN(C)[C@H]1[C@H](Cl)C[C@H](N)CCC[C@H]1C(F)(F)F, C11H20ClF3N2**

37
CN(C)[C@H]1[C@H](Cl)C[C@H](N)CCC[C@H]1C(F)(F)F
H -2.41 -0.67 -0.06
C -2.73 0.34 0.19
H -0.63 -2.04 0.11
H 2.04 0.54 1.04
F -0.70 1.51 -3.03
H -3.68 0.52 -0.31
H 1.44 0.39 -0.88
C -0.36 1.11 0.03
C -2.25 2.68 -0.10
N 2.99 -1.79 1.84
C -0.10 -0.88 -1.65
C 1.52 -2.09 -0.05
H -3.21 2.79 -0.60
H -1.16 -0.80 -1.91
F 1.39 1.06 -3.20
H 0.43 -1.11 -2.57
C 1.34 -0.07 1.61
C -0.11 0.36 1.35
F 0.75 2.69 -1.96
N -1.77 1.32 -0.30
H -1.55 3.38 -0.55
H 0.08 2.09 0.18
H -2.37 2.94 0.96
C 0.44 1.44 -2.34
C 0.39 0.48 -1.16
H 0.88 -2.11 1.98
H 2.25 -1.58 -0.68
H 1.84 -3.13 -0.01
C 0.12 -2.04 -0.68
H 3.09 -1.55 2.81
C 1.62 -1.56 1.38
Cl -0.65 1.45 2.69
H -0.76 -0.50 1.45
H 1.55 0.12 2.66
H -0.05 -2.96 -1.24
H -2.90 0.40 1.27
H 3.23 -2.77 1.75

Frequencies (harmonic, cm-1): 41, 62, 73, 93, 123, 135, 169, 178, 203, 216, 227, 250, 268, 276, 283, 286, 304, 322, 334, 355, 404, 416, 417, 448, 477, 502, 533, 572, 586, 664, 700, 728, 791, 825, 834, 869, 880, 894, 931, 977, 1006, 1031, 1045, 1066, 1084, 1096, 1107, 1112, 1123, 1131, 1147, 1154, 1180, 1185, 1198, 1211, 1242, 1253, 1271, 1278, 1289, 1311, 1324, 1330, 1345, 1360, 1367, 1373, 1376, 1391, 1412, 1422, 1433, 1439, 1446, 1480, 1493, 1498, 1502, 1507, 1508, 1516, 1518, 1533, 1658, 2935, 2964, 2987, 3028, 3046, 3049, 3054, 3068, 3071, 3075, 3076, 3080, 3084, 3098, 3104, 3119, 3124, 3134, 3500, 3587
Zero-point energy: 829 kJ/mol
Entropy at 298.15 K (vibrations below 60 cm^-1 counted as 60): 553.7 J/(mol K)
Rotational constants (GHz): 0.470, 0.372, 0.268